## Calculated conformers of O=C(O)CBCc1ccc(C(F)(F)F)cc1 (isolated molecules, atoms numbered as in the SMILES, hydrogens last, ±0.4 kJ/mol)

conformer	shape	ΔE (kJ/mol)
1	O1-C2-O3-H17 0°; O1-C2-C4-B5 83°; C2-C4-B5-C6 -20°; C4-B5-C6-C7 -96°; B5-C6-C7-C8 -92°	0.0
2	O1-C2-O3-H17 0°; O1-C2-C4-B5 79°; C2-C4-B5-C6 -22°; C4-B5-C6-C7 -95°; B5-C6-C7-C8 87°	0.0
3	O1-C2-O3-H17 1°; O1-C2-C4-B5 -104°; C2-C4-B5-C6 146°; C4-B5-C6-C7 -97°; B5-C6-C7-C8 -87°	7.8
4	O1-C2-O3-H17 -1°; O1-C2-C4-B5 90°; C2-C4-B5-C6 173°; C4-B5-C6-C7 -96°; B5-C6-C7-C8 -81°	8.1
5	O1-C2-O3-H17 -1°; O1-C2-C4-B5 97°; C2-C4-B5-C6 178°; C4-B5-C6-C7 -95°; B5-C6-C7-C8 -81°	8.3